Calculated bond dissociation enthalpies (isolated molecules, 298.15 K, from a machine-learned potential, ±0.02 eV)

CCc1ccnc(F)c1

bond	radicals formed	bond dissociation enthalpy (eV)
C-C	[CH3] + [CH2]c1ccnc(F)c1	3.427
C-C	[CH2]C + Fc1c[c]ccn1	4.482
C-F	CCc1c[c]ncc1 + [F]	5.486
C-H	[CH2]Cc1ccnc(F)c1 + [H]	4.416
C-H	C[CH]c1ccnc(F)c1 + [H]	3.819
C-H	CCc1[c]cnc(F)c1 + [H]	4.970
C-H	CCc1c[c]nc(F)c1 + [H]	4.712
C-H	CCc1[c]c(F)ncc1 + [H]	4.984

NCCC(=O)CC(N)=O

bond	radicals formed	bond dissociation enthalpy (eV)
C-N	[NH2] + [CH2]CC(=O)CC(N)=O	3.765
C-C	[CH2]N + [CH2]C(=O)CC(N)=O	3.385
C-C	[CH2]CN + NC(=O)C[C]=O	3.783
C-C	NCC[C]=O + [CH2]C(N)=O	3.556
C-C	[CH2]C(=O)CCN + N[C]=O	3.580
C-N	NCCC(=O)C[C]=O + [NH2]	4.382
N-H	[NH]CCC(=O)CC(N)=O + [H]	4.382
C-H	N[CH]CC(=O)CC(N)=O + [H]	4.007
C-H	NC[CH]C(=O)CC(N)=O + [H]	4.050
C-H	NCCC(=O)[CH]C(N)=O + [H]	3.963
N-H	[NH]C(=O)CC(=O)CCN + [H]	4.946

O=C(C=CCF)CCl

bond	radicals formed	bond dissociation enthalpy (eV)
C-C	O=[C]CCl + [CH]=CCF	4.196
C-C	[CH]=CC(=O)CCl + [CH2]F	4.472
C-F	[CH2]C=CC(=O)CCl + [F]	4.063
C-C	O=[C]C=CCF + [CH2]Cl	3.450
C-Cl	[CH2]C(=O)C=CCF + [Cl]	3.259
C-H	O=C([C]=CCF)CCl + [H]	4.779
C-H	O=C(C=[C]CF)CCl + [H]	4.794
C-H	O=C(C=C[CH]F)CCl + [H]	3.492
C-H	O=C([CH]Cl)C=CCF + [H]	3.865

C#CC1CN1CC(=O)O

bond	radicals formed	bond dissociation enthalpy (eV)
C-C	[C]#C + O=C(O)CN1[CH]C1	5.632
C-N	C#CC1C[N]1 + [CH2]C(=O)O	3.237
C-C	C#CC1CN1[CH2] + O=[C]O	3.779
C-O	C#CC1CN1C[C]=O + [OH]	4.750
C-H	[C]#CC1CN1CC(=O)O + [H]	5.695
C-H	C#C[C]1CN1CC(=O)O + [H]	4.220
C-H	C#CC1[CH]N1CC(=O)O + [H]	4.546
C-H	C#CC1CN1[CH]C(=O)O + [H]	3.729
O-H	C#CC1CN1CC([O])=O + [H]	4.772

C=CCC(C=C)C=O

bond	radicals formed	bond dissociation enthalpy (eV)
C-C	[CH]=C + [CH2]C(C=C)C=O	4.369
C-C	[CH2]C=C + C=C[CH]C=O	2.363
C-C	C=CC[CH]C=O + [CH]=C	3.917
C-C	C=C[CH]CC=C + [CH]=O	2.965
C-H	[CH]=CCC(C=C)C=O + [H]	4.823
C-H	C=[C]CC(C=C)C=O + [H]	4.686
C-H	C=C[CH]C(C=C)C=O + [H]	3.733
C-H	C=CC[C](C=C)C=O + [H]	3.392
C-H	C=[C]C(C=O)CC=C + [H]	4.709
C-H	[CH]=CC(C=O)CC=C + [H]	4.841
C-H	C=CCC([C]=O)C=C + [H]	3.883

CCOC1CCNCO1

bond	radicals formed	bond dissociation enthalpy (eV)
C-C	[CH3] + [CH2]OC1CCNCO1	3.814
C-O	[CH2]C + [O]C1CCNCO1	3.742
C-O	CC[O] + [CH]1CCNCO1	3.933
C-H	[CH2]COC1CCNCO1 + [H]	4.444
C-H	C[CH]OC1CCNCO1 + [H]	4.146
C-H	CCO[C]1CCNCO1 + [H]	4.117
C-H	CCOC1[CH]CNCO1 + [H]	4.417
C-H	CCOC1C[CH]NCO1 + [H]	4.154
N-H	CCOC1CC[N]CO1 + [H]	4.254
C-H	CCOC1CCN[CH]O1 + [H]	4.137